## Conformers of CC(=O)N/C(C)=C/C(F)(F)F (computed, isolated molecules, atoms numbered as in the SMILES, hydrogens last, from a machine-learned potential, ±0.1 kcal/mol)

conformer	shape	energy above the lowest (kcal/mol)
1	C1-C2-N4-C5 178°; C2-N4-C5-C6 -179°; C5-C7-C8-F9 -180°	0.00
2	C1-C2-N4-C5 -178°; C2-N4-C5-C6 -3°; C5-C7-C8-F9 180°	1.60
3	C1-C2-N4-C5 1°; C2-N4-C5-C6 179°; C5-C7-C8-F9 -60°	3.39
4	C1-C2-N4-C5 -2°; C2-N4-C5-C6 1°; C5-C7-C8-F9 -179°	4.99